Reaction thermochemistry (computed, isolated molecules, 298.15 K, ±0.5 kcal/mol):

| reaction | ΔH (kcal/mol) | ΔG (kcal/mol) |
| --- | --- | --- |
| CCC(Cl)CC(C)=O + methylamine (CN) → CCC(Cl)CC(C)=NC + water (O) | -0.4 | 0.6 |
| CCC(Cl)CC(C)=O → CC=CCC(C)=O + hydrogen chloride (Cl) | 15.9 | 4.9 |
| CCC(Cl)CCO + water (O) → CCC(O)CCO + hydrogen chloride (Cl) | 5.1 | 6.1 |
| CCC(Cl)CCO → CCC(Cl)CC=O + hydrogen ([H][H]) | 18.1 | 9.5 |
| CCC(Cl)CCl → CCC=CCl + hydrogen chloride (Cl) | 16.2 | 5.3 |
| CCC(Cl)CCl + methane (C) → CCC(C)Cl + chloromethane (CCl) | 3.5 | 2.2 |
| CCC(Cl)CO + water (O) → CCC(O)CO + hydrogen chloride (Cl) | 5.3 | 5.7 |
| CCC(Cl)CO → C=C(Cl)CC + water (O) | 9.6 | -1.5 |
| CCC(Cl)COC + chlorine (ClCl) → CCC(Cl)C(Cl)OC + hydrogen chloride (Cl) | -33.2 | -32.3 |
| CCC(Cl)COC + chlorine (ClCl) → COCC(Cl)C(C)Cl + hydrogen chloride (Cl) | -29.4 | -28.5 |
| CCC(Cl)Cl → CC=CCl + hydrogen chloride (Cl) | 12.5 | 1.5 |
| CCC(Cl)Cl + chlorine (ClCl) → CCC(Cl)(Cl)Cl + hydrogen chloride (Cl) | -24.4 | -23.5 |